**Calculated enthalpies of isomers of C9H15ClS (gas phase, 298.15 K, from a machine-learned potential, ±2 kJ/mol)**

| isomer | ΔH relative to the lowest isomer listed (kJ/mol) |
| --- | --- |
| C=C[C@H](CCl)S/C=C\C(C)C | 5.3 |
| C=C[C@H](S/C=C\Cl)C(C)(C)C | 0.0 |